# Computed isomers (gas phase, 298.15 K)

## C8H10ClNO (±2 kJ/mol)

isomer: ΔH relative to the lowest isomer listed (kJ/mol)
N[C@@](O)(Cl)Cc1ccccc1: 0.0
N[C@@](O)(CCl)c1ccccc1: 13.8
CO[C@@H](Cl)Cc1ccncc1: 84.9
COc1ccc(Cl)c(CN)c1: 88.3
ClCCOCc1ccncc1: 108.1

## C11H15ClS (±2 kJ/mol)

ClC[C@H]1CC[C@H](c2cccs2)CC1: 0.0
CSCC[C@@H](Cl)Cc1ccccc1: 6.2
CS[C@@H](Cl)CCCc1ccccc1: 16.3
Cl[C@@H](CCc1cccs1)C1CCC1: 91.3

## C2H3N3O2S2 (±1.7 kJ/mol)

NS(=O)(=O)c1ncns1: 0.0
CS(=O)(=O)c1nnsn1: 110.1

## C7H12O3 (±0.8 kJ/mol)

COC(=O)[C@@H]1CO[C@@H](C)C1: 0.0
COC(=O)[C@@H]1CO[C@H](C)C1: 1.6